Geometry (computed, isolated molecules, Å, at the energy minimum):

C=CC[C@H]1N[C@@H]1P(C)C, C7H14NP

23
C=CC[C@H]1N[C@@H]1P(C)C C7H14NP
C 2.9522 2.6284 -1.6064
C 1.6783 2.4451 -1.2632
C 0.9649 1.1308 -1.3329
C 0.4678 0.7040 0.0234
N -0.7802 1.3303 0.4677
C -0.7549 -0.1215 0.1704
P -0.8467 -1.2939 1.5552
C -0.3166 -2.8180 0.6780
C -2.6594 -1.5862 1.5845
H 3.5543 1.8110 -1.9822
H 3.4243 3.5967 -1.5259
H 1.0965 3.2793 -0.8870
H 1.6303 0.3666 -1.7406
H 0.0996 1.2123 -1.9945
H 1.2348 0.5652 0.7786
H -0.7529 1.4580 1.4751
H -1.2938 -0.3759 -0.7385
H -0.4727 -3.6796 1.3263
H -0.8759 -2.9673 -0.2470
H 0.7455 -2.7550 0.4470
H -3.0414 -1.8627 0.6009
H -3.1672 -0.6832 1.9207
H -2.8869 -2.3844 2.2903

Rotational constants (GHz): 3.515, 0.573, 0.526

O=N[C@H](CCCl)C(=O)O, C4H6ClNO3

15
O=N[C@H](CCCl)C(=O)O C4H6ClNO3
O 2.1696 1.9220 -0.3446
N 1.0594 1.6899 -0.7397
C 0.3671 0.6244 0.0821
C 0.6002 -0.6944 -0.6365
C -0.0242 -1.8846 0.0630
Cl 0.6437 -2.1034 1.7081
C -1.0921 1.0143 0.1263
O -1.9751 0.4887 -0.4969
O -1.2776 2.0643 0.9409
H 0.7999 0.6308 1.0810
H 1.6759 -0.8453 -0.7269
H 0.1745 -0.6327 -1.6396
H -1.0975 -1.7708 0.1678
H 0.1910 -2.7986 -0.4810
H -2.2146 2.2955 0.8958

Rotational constants (GHz): 1.674, 0.939, 0.749

NS(=O)(=O)[C@H]1C[C@H](CN[C@]23CCC[C@]24CCCN[C@@H]4SCC3)CN1, C16H30N4O2S2

54
NS(=O)(=O)[C@H]1C[C@H](CN[C@]23CCC[C@]24CCCN[C@@H]4SCC3)CN1 C16H30N4O2S2
N -3.5667 3.4613 -2.2290
S -4.3954 3.3728 -0.7994
O -5.3676 2.3303 -0.9233
O -4.7701 4.7129 -0.4554
C -3.1709 2.8327 0.4190
C -2.3065 1.6862 -0.1007
C -0.9655 2.3408 -0.4992
C 0.1996 1.7329 0.2711
N 0.3036 0.3114 -0.0187
C 1.1957 -0.4870 0.8393
C 2.5476 0.1997 1.0981
C 3.2988 0.0091 -0.2047
C 3.0304 -1.4637 -0.5146
C 1.6132 -1.7974 0.0524
C 0.6703 -2.2230 -1.0874
C 1.1348 -3.5250 -1.7465
C 1.3509 -4.6343 -0.7337
N 2.2391 -4.1493 0.3215
C 1.7341 -2.9890 1.0198
S 0.1404 -3.4232 1.8663
C -0.6167 -1.7886 2.0456
C 0.4651 -0.7362 2.1613
C -1.1297 3.8313 -0.1661
N -2.2315 3.8467 0.7982
H -3.9226 2.7823 -2.8876
H -3.6140 4.4019 -2.5962
H -3.8175 2.5483 1.2510
H -2.7836 1.1529 -0.9195
H -2.1427 0.9623 0.6957
H -0.7846 2.2168 -1.5680
H 1.1151 2.2894 0.0285
H 0.0154 1.8760 1.3380
H 0.5732 0.2082 -0.9865
H 3.0677 -0.3358 1.8971
H 2.4380 1.2348 1.4197
H 4.3615 0.2338 -0.1315
H 2.8803 0.6565 -0.9794
H 3.7734 -2.0913 -0.0223
H 3.0986 -1.6825 -1.5786
H 0.6327 -1.4539 -1.8613
H -0.3448 -2.3457 -0.7090
H 0.3931 -3.8418 -2.4810
H 2.0687 -3.3553 -2.2841
H 1.8324 -5.4896 -1.2066
H 0.3838 -4.9612 -0.3382
H 2.4481 -4.8867 0.9806
H 2.4529 -2.7408 1.8016
H -1.2262 -1.8334 2.9464
H -1.2650 -1.5713 1.1968
H 1.1769 -1.0379 2.9319
H 0.0261 0.2069 2.4938
H -0.2336 4.2459 0.2966
H -1.3445 4.4077 -1.0692
H -2.6619 4.7521 0.9274

Rotational constants (GHz): 0.433, 0.094, 0.090